Computed tautomers (isolated molecules, 298.15 K, machine-learned potential, ±0.02 eV)

tautomer A: tautomer B, ΔH (A to B) (eV), ΔG (A to B) (eV)
- COc1cc([N+](=O)[O-])[nH]n1: COC1=CC([N+](=O)[O-])N=N1, 1.242, 1.227
- COc1cc([N+](=O)[O-])[nH]n1: COC1=CC(=[N+]([O-])O)N=N1, 1.067, 1.070
- COc1cc([N+](=O)[O-])[nH]n1: COc1cc([N+](=O)[O-])n[nH]1, 0.086, 0.078